Tautomers (computed, gas phase, 298.15 K, from a machine-learned potential, ±0.6 kcal/mol):

tautomer A: tautomer B; ΔH (A to B) (kcal/mol); ΔG (A to B) (kcal/mol); B at equilibrium (%)
- CC(=O)Nc1cc(C2CC2)c(F)o1: CC(O)=Nc1cc(C2CC2)c(F)o1; 6.2; 7.1; <1
- CC(=O)Nc1cc(C2CC2)c(F)o1: C=C(O)N=C1CC(C2CC2)=C(F)O1; 24.8; 25.8; <1
- CC(=O)Nc1cc(C2CC2)c(F)o1: CC(=O)N=C1CC(C2CC2)=C(F)O1; 7.4; 8.1; <1
- CC(=O)Nc1cc(C2CC2)c(F)o1: C=C(O)Nc1cc(C2CC2)c(F)o1; 24.1; 24.3; <1